## Conformers, computed (gas phase, atoms numbered as in the SMILES, hydrogens last, from a machine-learned potential, ±0.4 kJ/mol)

### CC(=O)N[C@@]12CC[C@@H](Nc3snnc3N)C[C@H]1C[C@@H](C)[C@@H](S)C2

conformer: shape | energy above the lowest (kJ/mol)
1: C1-C2-N4-C5 176°; C2-N4-C5-C6 62°; C7-C8-N9-C10 55°; C8-N9-C10-S11 27°; N13-C14-N15-H34 92°; N4 on C5 axial; C23 on C5 equatorial; N9 on C8 equatorial; C18 on C17 equatorial; N4 on C5 axial; C6 on C5 equatorial; C16 on C17 equatorial; C20 on C19 equatorial; S22 on C21 axial | 0.0
2: C1-C2-N4-C5 176°; C2-N4-C5-C6 60°; C7-C8-N9-C10 -170°; C8-N9-C10-S11 29°; N13-C14-N15-H34 92°; N4 on C5 axial; C23 on C5 equatorial; N9 on C8 equatorial; C18 on C17 equatorial; N4 on C5 axial; C6 on C5 equatorial; C16 on C17 equatorial; C20 on C19 equatorial; S22 on C21 axial | 1.5
3: C1-C2-N4-C5 176°; C2-N4-C5-C6 60°; C7-C8-N9-C10 -82°; C8-N9-C10-S11 21°; N13-C14-N15-H34 97°; N4 on C5 axial; C23 on C5 equatorial; N9 on C8 equatorial; C18 on C17 equatorial; N4 on C5 axial; C6 on C5 equatorial; C16 on C17 equatorial; C20 on C19 equatorial; S22 on C21 axial | 5.1
4: C1-C2-N4-C5 -180°; C2-N4-C5-C6 58°; C7-C8-N9-C10 55°; C8-N9-C10-S11 26°; N13-C14-N15-H34 -30°; N4 on C5 axial; C23 on C5 equatorial; N9 on C8 equatorial; C18 on C17 equatorial; N4 on C5 axial; C6 on C5 equatorial; C16 on C17 equatorial; C20 on C19 equatorial; S22 on C21 axial | 6.1

### CC(=O)N[C@@]12CC[C@@H]1[C@H](N)C[C@@H](B(O)O)C[C@H]2C

1: C1-C2-N4-C5 176°; C2-N4-C5-C6 -140°; C8-C9-N10-H29 59°; C11-C12-B13-O14 87°; C12-B13-O14-H34 -3°; hydrogen bond O14-H···O3 1.87 Å | 0.0
2: C1-C2-N4-C5 179°; C2-N4-C5-C6 -146°; C8-C9-N10-H29 -173°; C11-C12-B13-O14 151°; C12-B13-O14-H34 178° | 20.2
3: C1-C2-N4-C5 -179°; C2-N4-C5-C6 -147°; C8-C9-N10-H29 -173°; C11-C12-B13-O14 146°; C12-B13-O14-H34 178° | 20.2
4: C1-C2-N4-C5 -179°; C2-N4-C5-C6 -50°; C8-C9-N10-H29 55°; C11-C12-B13-O14 -18°; C12-B13-O14-H34 -178° | 21.1
5: C1-C2-N4-C5 -177°; C2-N4-C5-C6 45°; C8-C9-N10-H29 -179°; C11-C12-B13-O14 -155°; C12-B13-O14-H34 -176° | 26.5

### CC(=O)N[C@@]12CC[C@@H]1C[C@@H]1CCC[C@@H]1N2

1: C1-C2-N4-C5 179°; C2-N4-C5-C6 73° | 0.0
2: C1-C2-N4-C5 -176°; C2-N4-C5-C6 72°; hydrogen bond N15-H···O3 2.24 Å | 2.4
3: C1-C2-N4-C5 -179°; C2-N4-C5-C6 72° | 2.6
4: C1-C2-N4-C5 179°; C2-N4-C5-C6 72° | 3.7
5: C1-C2-N4-C5 177°; C2-N4-C5-C6 -52° | 9.8

### CC(=O)N[C@@]12CC[C@@H]1C[C@H]1CCC[C@H]1N2

1: C1-C2-N4-C5 -172°; C2-N4-C5-C6 -168° | 0.0
2: C1-C2-N4-C5 -173°; C2-N4-C5-C6 -166° | 0.1
3: C1-C2-N4-C5 -173°; C2-N4-C5-C6 -167° | 2.1
4: C1-C2-N4-C5 176°; C2-N4-C5-C6 70° | 2.1
5: C1-C2-N4-C5 174°; C2-N4-C5-C6 74°; N4 on C5 equatorial; C6 on C5 axial; C7 on C8 axial; C11 on C10 axial; C13 on C14 equatorial | 2.2